# Reaction thermochemistry, calculated (isolated molecules, 298.15 K, ±0.6 kcal/mol)

reaction: ΔH (kcal/mol) | Gibbs energy of reaction (kcal/mol)
CC(=O)C=C(O)C=O + hydrogen cyanide, C#N ⇌ CC(=O)C=C(O)C(O)C#N: -12.5 | -1.4
CC(=O)C=C(O)C=O + water, O ⇌ CC(=O)C=C(O)C(O)O: -6.8 | 4.4
O=[N+]([O-])C=CC[SiH3] + hydrogen chloride, Cl ⇌ O=[N+]([O-])C(Cl)CC[SiH3]: -9.9 | 0.6
O=[N+]([O-])C=CC[SiH3] + hydrogen chloride, Cl ⇌ O=[N+]([O-])CC(Cl)C[SiH3]: -13.1 | -2.4
C#CCC=CCCO + chlorine, ClCl ⇌ C#CCC=CC(Cl)CO + hydrogen chloride, Cl: -30.1 | -29.6
C#CCC=CCCO + bromine, BrBr ⇌ C#CCC(Br)C(Br)CCO: -28.0 | -16.3